## Computed conformers of O=C(N/C=N\C1CC1)c1c(Br)c(O)c([N+](=O)[O-])c(O)c1[N+](=O)[O-] (gas phase, atoms numbered as in the SMILES, hydrogens last, machine-learned potential, ±0.4 kJ/mol)

| conformer | shape | energy above the lowest (kJ/mol) |
| --- | --- | --- |
| 1 | O1-C2-N3-C4 6°; C2-N3-C4-N5 178°; C4-N5-C6-C7 -150°; O1-C2-C9-C10 94°; C10-C12-O13-H31 -170°; hydrogen bond O13-H···O16 1.70 Å; hydrogen bond O19-H···O23 1.65 Å | 0.0 |
| 2 | O1-C2-N3-C4 -5°; C2-N3-C4-N5 -180°; C4-N5-C6-C7 -177°; O1-C2-C9-C10 98°; C10-C12-O13-H31 172°; hydrogen bond O13-H···O16 1.70 Å; hydrogen bond O19-H···O23 1.65 Å | 0.2 |
| 3 | O1-C2-N3-C4 -5°; C2-N3-C4-N5 -177°; C4-N5-C6-C7 150°; O1-C2-C9-C10 111°; C10-C12-O13-H31 180°; hydrogen bond O13-H···O17 1.68 Å; hydrogen bond O19-H···O16 1.69 Å | 1.1 |
| 4 | O1-C2-N3-C4 172°; C2-N3-C4-N5 -176°; C4-N5-C6-C7 150°; O1-C2-C9-C10 99°; C10-C12-O13-H31 180°; hydrogen bond O13-H···O16 1.68 Å; hydrogen bond O19-H···O17 1.69 Å | 2.3 |
| 5 | O1-C2-N3-C4 -8°; C2-N3-C4-N5 180°; C4-N5-C6-C7 94°; O1-C2-C9-C10 -92°; C10-C12-O13-H31 1°; hydrogen bond O19-H···O22 1.71 Å | 9.1 |